Conformers, calculated (gas phase, atoms numbered as in the SMILES, hydrogens last, from a machine-learned potential, ±0.4 kJ/mol):

**NC(=O)c1nncnc1/C=N/O**

conformer: shape, ΔE (kJ/mol)
1: H13-N1-C2-O3 3°; N1-C2-C4-N5 6°; N8-C9-C10-N11 9°; C10-N11-O12-H17 -180°, 0.0
2: H13-N1-C2-O3 -163°; N1-C2-C4-N5 -33°; N8-C9-C10-N11 143°; C10-N11-O12-H17 -178°, 8.1

**NC(=O)c1nncnc1/C=N\O**

1: H13-N1-C2-O3 -177°; N1-C2-C4-N5 -5°; N8-C9-C10-N11 0°; C10-N11-O12-H17 0°; hydrogen bond O12-H···N8 1.74 Å, 0.0
2: H13-N1-C2-O3 167°; N1-C2-C4-N5 24°; N8-C9-C10-N11 -124°; C10-N11-O12-H17 -177°, 6.2
3: H13-N1-C2-O3 3°; N1-C2-C4-N5 8°; N8-C9-C10-N11 -70°; C10-N11-O12-H17 -180°, 8.0

**NC(=O)c1nnco1**

1: H9-N1-C2-O3 -179°; N1-C2-C4-N5 -1°, 0.0
2: H9-N1-C2-O3 180°; N1-C2-C4-N5 179°, 17.8

**NC(=O)c1nncs1**

1: H9-N1-C2-O3 -180°; N1-C2-C4-N5 0°, 0.0
2: H9-N1-C2-O3 -9°; N1-C2-C4-N5 -148°, 34.6

**NC(=O)c1nnn(C(=O)[C@H]2NNCC[C@H]3CC[C@@H]32)n1**

1: H20-N1-C2-O3 0°; N1-C2-C4-N5 -178°; N6-N7-C8-O9 167°; N7-C8-C10-N11 162°, 0.0
2: H20-N1-C2-O3 1°; N1-C2-C4-N5 -1°; N6-N7-C8-O9 171°; N7-C8-C10-N11 162°, 0.0
3: H20-N1-C2-O3 180°; N1-C2-C4-N5 1°; N6-N7-C8-O9 -7°; N7-C8-C10-N11 151°, 0.7
4: H20-N1-C2-O3 -180°; N1-C2-C4-N5 -1°; N6-N7-C8-O9 175°; N7-C8-C10-N11 82°, 3.5
5: H20-N1-C2-O3 179°; N1-C2-C4-N5 1°; N6-N7-C8-O9 -3°; N7-C8-C10-N11 -55°; hydrogen bond N11-H···N19 2.20 Å, 3.9

**NC(=O)c1nnn(/C=N/O)n1**

1: H12-N1-C2-O3 0°; N1-C2-C4-N5 1°; N6-N7-C8-N9 179°; C8-N9-O10-H15 180°, 0.0
2: H12-N1-C2-O3 2°; N1-C2-C4-N5 1°; N6-N7-C8-N9 -1°; C8-N9-O10-H15 180°, 1.0
3: H12-N1-C2-O3 1°; N1-C2-C4-N5 -179°; N6-N7-C8-N9 180°; C8-N9-O10-H15 180°, 3.6
4: H12-N1-C2-O3 0°; N1-C2-C4-N5 179°; N6-N7-C8-N9 1°; C8-N9-O10-H15 -180°, 9.2